Calculated positions (Å), displacements from the relaxed shape (Å), forces (eV/Å, ±0.009) and work on the way back, half of force times distance (eV), distorted molecules. Atoms in the order of the SMILES, hydrogens last

**C=C(/C=C\P(C)C)c1ccc(F)cc1**

28
positions, displacements, forces, work
C 2.342 0.675 -1.940 -0.020 -0.091 -0.041 3.412 4.742 -2.269 0.203
C 1.166 0.485 -1.417 0.010 0.036 -0.022 -0.503 -2.810 2.058 0.076
C 0.072 1.378 -1.617 0.049 0.034 0.050 -2.648 1.218 -1.309 0.077
C -1.186 1.399 -0.992 -0.062 -0.124 -0.010 2.731 1.612 -1.724 0.176
P -1.773 0.639 0.520 0.000 -0.120 -0.014 -0.668 1.255 0.955 0.082
C -0.469 1.134 1.819 -0.016 -0.018 0.065 -1.181 4.911 -5.247 0.205
C -3.003 2.087 0.876 -0.048 -0.010 -0.099 2.275 -0.712 3.951 0.247
C 1.068 -0.816 -0.632 0.091 0.000 0.011 -3.207 -0.089 -0.587 0.149
C -0.118 -1.611 -0.810 0.018 0.017 0.061 -0.794 0.861 -2.414 0.073
C -0.351 -2.849 -0.295 -0.071 -0.003 -0.076 4.079 -0.272 3.973 0.295
C 0.662 -3.186 0.680 -0.037 0.052 0.007 -0.882 -2.248 0.306 0.041
F 0.533 -4.441 1.380 -0.030 -0.032 0.065 0.190 2.407 -1.356 0.085
C 1.781 -2.422 0.956 -0.033 0.038 0.022 1.106 -2.763 1.988 0.049
C 1.972 -1.266 0.304 0.028 -0.018 0.034 -0.392 1.875 -1.788 0.053
H 3.242 0.048 -1.848 0.024 -0.073 -0.084 -0.797 0.265 -0.029 0.018
H 2.519 1.837 -2.401 0.017 0.159 0.063 -0.274 -3.493 0.875 0.252
H 0.215 2.060 -2.574 0.048 0.088 -0.035 -0.353 -1.243 2.202 0.102
H -1.774 2.244 -1.412 0.033 -0.008 -0.001 -0.063 -0.885 0.412 -0.002
H -0.122 2.262 1.553 -0.013 0.082 -0.099 -1.064 -2.460 1.181 0.152
H 0.343 0.572 1.725 -0.045 0.099 0.091 3.436 -2.559 -0.473 0.226
H -0.923 0.937 2.678 -0.057 -0.071 -0.074 -1.763 -0.092 3.906 0.091
H -3.777 2.028 0.207 -0.013 -0.095 -0.038 -1.794 0.159 -1.730 -0.037
H -2.472 3.073 0.925 0.004 -0.003 -0.089 -0.534 -0.857 -0.368 -0.017
H -3.445 1.908 1.945 -0.054 0.032 -0.003 0.732 0.258 -1.870 0.013
H -0.900 -1.353 -1.550 -0.007 -0.046 0.022 0.791 0.620 0.387 0.013
H -1.140 -3.532 -0.303 -0.003 -0.052 0.086 -1.430 -0.428 -0.795 0.021
H 2.627 -2.759 1.636 0.077 0.040 -0.011 -1.631 0.124 -0.722 0.056
H 2.822 -0.671 0.442 0.022 -0.052 -0.029 1.230 0.601 0.486 0.009

Sum of the work: 2.709 eV. Energy above the relaxed shape: 2.795 eV

**COC(=O)/C=C(\c1ccc(N)cc1)C1CC1**

31
positions, displacements, forces, work
C 2.185 -1.900 2.190 0.002 0.034 -0.001 -0.575 -0.806 0.847 0.015
O 1.838 -1.003 1.162 -0.020 0.001 0.007 0.202 -0.032 -0.359 0.003
C 2.113 0.269 1.466 0.030 -0.011 -0.009 -2.295 0.080 -2.597 0.023
O 2.600 0.595 2.483 -0.003 -0.026 -0.030 1.514 0.977 2.354 0.050
C 1.645 1.238 0.400 -0.037 0.011 -0.013 3.796 -0.259 2.326 0.087
C 0.587 1.179 -0.328 0.023 0.003 0.003 -3.832 -0.572 -1.844 0.048
C -0.531 0.193 -0.086 0.007 -0.027 0.007 1.172 1.120 1.511 0.006
C -0.960 -0.080 1.238 0.024 -0.023 0.036 -1.033 -0.850 -2.613 0.050
C -2.026 -0.967 1.405 0.000 -0.026 -0.027 1.053 1.054 1.968 0.040
C -2.648 -1.591 0.356 0.013 -0.011 -0.008 -0.727 -0.600 -1.285 -0.004
N -3.760 -2.421 0.574 -0.014 0.005 -0.014 -0.044 -1.027 1.516 0.013
C -2.241 -1.294 -0.954 -0.005 0.000 -0.020 0.896 0.592 1.642 0.019
C -1.185 -0.385 -1.129 0.013 0.015 0.027 -1.029 -0.962 -2.629 0.049
C 0.316 2.131 -1.450 -0.023 -0.002 -0.004 1.848 -0.619 -0.047 0.021
C 1.467 2.934 -2.025 0.026 -0.024 0.015 -1.722 1.257 -0.901 0.044
C 0.911 1.775 -2.817 0.018 -0.021 -0.001 -1.133 1.682 0.558 0.028
H 3.234 -1.878 2.433 -0.006 -0.005 -0.006 0.380 0.251 0.013 0.002
H 1.944 -2.882 1.809 0.007 0.029 0.019 -0.116 -0.148 -0.040 0.003
H 1.609 -1.715 3.120 0.012 0.011 0.037 0.296 0.035 -0.615 0.009
H 2.372 2.035 0.293 0.003 -0.018 -0.005 -0.173 0.085 -0.092 0.001
H -0.539 0.450 2.035 -0.021 0.009 -0.008 0.549 0.471 1.156 0.008
H -2.337 -1.107 2.444 0.025 0.022 0.001 -0.227 -0.267 -0.434 0.006
H -3.762 -2.864 1.529 -0.006 -0.002 0.034 0.008 0.755 -1.592 0.028
H -3.924 -3.139 -0.129 -0.014 -0.042 0.015 0.219 0.423 0.229 0.009
H -2.708 -1.791 -1.759 0.016 -0.020 0.016 -0.386 -0.252 -0.867 0.008
H -0.917 -0.168 -2.197 -0.032 0.027 -0.027 -0.022 -0.096 1.289 0.018
H -0.658 2.548 -1.476 -0.011 -0.031 -0.019 -0.618 0.397 0.026 0.003
H 2.449 2.828 -1.629 0.014 -0.029 0.007 0.380 0.030 0.298 -0.003
H 1.169 3.965 -2.373 -0.017 0.012 -0.003 0.649 -1.310 0.408 0.014
H 1.493 0.914 -2.863 -0.020 0.000 0.017 0.776 -1.257 -0.158 0.009
H 0.275 2.010 -3.660 0.004 0.016 0.016 0.195 -0.152 -0.071 0.001

Sum of the work: 0.607 eV. Energy above the relaxed shape: 0.603 eV

**c1ccc([C@@H]2C[C@H]2c2ccncc2)cc1**

28
positions, displacements, forces, work
C -2.975 3.322 -0.368 -0.094 0.030 0.050 1.105 -2.053 -0.571 0.097
C -3.389 2.033 -0.228 0.001 0.005 -0.081 -3.979 -2.347 1.642 0.074
C -2.521 1.030 0.240 0.019 0.025 -0.018 -7.452 -2.254 -1.184 0.088
C -1.256 1.238 0.327 -0.086 0.014 -0.073 7.237 -3.335 3.509 0.463
C -0.394 0.146 0.909 -0.101 0.042 0.096 2.544 -3.449 -0.789 0.239
C 1.039 0.287 1.567 0.054 -0.049 0.005 -4.262 4.633 -6.925 0.246
C 1.100 -0.169 -0.040 0.051 -0.064 -0.166 -6.046 6.304 10.694 1.244
C 1.505 -1.328 -0.293 0.019 0.141 -0.057 -4.390 -9.562 13.694 1.106
C 2.059 -1.715 -1.242 -0.064 -0.010 0.210 10.107 -2.369 -20.765 2.492
C 2.434 -2.898 -1.867 -0.077 0.099 -0.085 -1.565 -5.819 6.417 0.501
N 2.185 -4.124 -0.967 -0.129 -0.065 0.030 3.724 2.373 -10.131 0.469
C 1.737 -3.787 0.133 0.033 0.039 -0.036 -0.442 -4.389 3.422 0.154
C 1.442 -2.657 0.618 0.164 -0.083 0.028 -4.058 10.603 2.706 0.735
C -0.633 2.409 0.193 0.037 -0.091 0.064 -1.074 6.040 -2.593 0.378
C -1.627 3.390 -0.296 -0.110 -0.134 -0.020 5.622 5.047 0.792 0.655
H -3.523 4.140 -0.688 0.016 0.052 0.047 -1.158 1.161 -0.365 -0.012
H -4.519 1.746 -0.205 -0.070 -0.089 0.048 2.079 0.652 -0.348 0.110
H -3.012 -0.001 0.490 -0.069 -0.022 0.026 1.236 2.022 -0.543 0.072
H -0.885 -0.901 1.051 -0.067 -0.088 0.003 0.797 2.053 -0.165 0.117
H 1.232 1.340 1.819 -0.021 -0.018 0.035 0.274 -0.342 -0.637 0.011
H 1.303 -0.260 2.312 0.035 0.126 -0.002 1.537 -4.239 4.067 0.244
H 1.287 0.592 -0.585 -0.021 -0.067 0.010 1.155 4.922 -3.884 0.196
H 2.337 -1.000 -2.145 0.023 -0.108 -0.007 -0.672 0.084 1.804 0.019
H 3.011 -3.216 -2.696 0.006 -0.026 0.030 0.125 0.768 -0.949 0.024
H 1.692 -4.643 0.736 0.146 0.048 -0.065 -0.658 -1.051 1.609 0.126
H 0.841 -2.451 1.557 0.049 0.025 0.007 1.214 -0.900 -0.864 -0.015
H 0.470 2.773 0.304 0.081 0.070 0.072 -2.345 -1.265 -0.189 0.146
H -1.229 4.562 -0.493 -0.119 0.058 -0.010 -0.652 -3.291 0.542 0.059

Sum of the work: 10.037 eV. Energy above the relaxed shape: 10.027 eV

**C=C(C)[C@@H]1C(=O)OC[C@H]1Cc1ccccc1**

32
positions, displacements, forces, work
C -0.319 -2.385 2.925 -0.021 0.001 -0.002 -2.284 3.341 -2.842 -0.028
C -0.962 -2.218 1.531 -0.090 -0.064 -0.214 4.555 4.375 12.989 1.735
C -1.071 -3.237 0.695 -0.021 -0.006 -0.021 -2.948 -4.739 -5.496 -0.103
C -1.330 -0.830 1.414 0.025 -0.051 0.020 -2.004 -1.028 -6.471 0.064
C -2.831 -0.624 0.975 -0.019 0.097 0.027 -0.666 -6.660 4.475 0.256
O -3.719 -1.382 1.376 0.006 0.021 0.066 0.972 1.307 -0.500 0.000
O -2.995 0.268 0.140 -0.034 -0.001 0.107 0.895 3.825 -3.143 0.185
C -1.648 0.843 -0.052 0.056 -0.083 0.141 -3.346 6.148 -4.584 0.672
C -0.648 -0.117 0.189 -0.006 -0.038 -0.047 1.054 -0.073 4.498 0.107
C 0.670 0.483 0.546 -0.031 -0.059 -0.046 1.211 2.607 2.339 0.149
C 1.329 1.373 -0.542 0.003 0.149 0.053 0.911 -8.629 -0.427 0.653
C 1.332 2.674 -0.595 0.041 0.065 0.137 4.316 -0.926 -7.679 0.468
C 1.775 3.242 -1.781 -0.035 0.015 0.086 1.957 0.392 -2.531 0.140
C 2.404 2.534 -2.867 0.032 0.071 0.014 -0.156 -1.197 1.017 0.038
C 2.501 1.164 -2.761 0.080 0.086 -0.010 -2.715 -4.173 2.714 0.302
C 1.891 0.525 -1.556 -0.011 0.059 0.061 1.094 6.043 -1.788 -0.118
H 0.006 -3.314 3.256 -0.058 0.055 0.065 0.574 -1.705 0.298 0.054
H -0.212 -1.524 3.814 -0.020 0.077 0.151 -0.560 -2.093 -2.973 0.299
H -0.769 -4.209 1.109 -0.079 -0.024 0.016 -0.033 0.450 -0.302 0.007
H -2.218 -3.274 0.443 -0.116 0.062 -0.009 1.765 -0.425 0.129 0.116
H -0.587 -3.040 -0.291 -0.085 -0.038 -0.091 -0.158 -0.385 0.474 0.008
H -1.242 -0.211 2.178 0.047 -0.073 -0.102 0.961 2.094 3.968 0.256
H -1.696 1.875 0.480 -0.031 0.046 0.058 0.659 -2.028 -0.202 0.063
H -1.645 1.189 -1.176 0.012 -0.014 0.066 -0.122 -0.598 1.933 -0.067
H -0.508 -0.744 -0.585 -0.005 0.051 -0.005 0.054 -2.327 -2.750 0.053
H 0.503 1.185 1.404 -0.054 -0.077 0.003 -0.320 -0.291 -0.406 -0.019
H 1.350 -0.221 1.084 -0.010 0.021 0.113 -0.250 0.052 -1.209 0.067
H 0.808 3.063 0.040 -0.048 -0.149 -0.016 -5.159 5.428 6.867 0.336
H 1.758 4.263 -2.071 -0.016 -0.041 -0.116 -0.482 1.114 0.816 0.066
H 2.866 2.846 -3.801 0.091 -0.094 -0.038 -0.575 1.326 0.406 0.096
H 2.629 0.345 -3.523 -0.235 -0.131 0.009 0.797 1.673 0.262 0.202
H 1.878 -0.477 -1.408 -0.069 0.135 0.112 0.005 -2.898 0.119 0.189

Sum of the work: 6.244 eV. Energy above the relaxed shape: 6.256 eV